## Heats of reaction, calculated (isolated molecules, 298.15 K, from a machine-learned potential, ±0.6 kcal/mol)

reaction: type; ΔH (kcal/mol); Gibbs energy of reaction (kcal/mol)
CC(C)CC(CF)N=O + ClCl (chlorine) → CC(C)CC(Cl)(CF)N=O + Cl (hydrogen chloride): chlorination of a saturated carbon; -27.1; -25.7
CC(C)CC(CF)N=O + C (methane) → CCC (propane) + CCC(CF)N=O: exchange of groups with methane; 4.3; 2.2